# Conformers of CC(C)O[C@]1(F)C[C@@](O)(F)O[C@@H]1C, calculated (gas phase, atoms numbered as in the SMILES, hydrogens last, machine-learned potential, ±0.1 kcal/mol)

| conformer | shape | ΔE (kcal/mol) |
| --- | --- | --- |
| 1 | C1-C2-O4-C5 134°; C2-O4-C5-F6 63°; C7-C8-O9-H23 -174° | 0.00 |
| 2 | C1-C2-O4-C5 -119°; C2-O4-C5-F6 66°; C7-C8-O9-H23 -166° | 0.16 |
| 3 | C1-C2-O4-C5 -69°; C2-O4-C5-F6 78°; C7-C8-O9-H23 -174° | 1.37 |
| 4 | C1-C2-O4-C5 94°; C2-O4-C5-F6 -57°; C7-C8-O9-H23 -177° | 1.60 |